Enthalpies of homolysis of CC(C)CSCS, calculated (gas phase, 298.15 K, from a machine-learned potential, ±0.4 kcal/mol):

bond: radicals formed, enthalpy of homolysis (kcal/mol)
- C-H: [CH2]C(C)CSCS + hydrogen atom ([H]), 101.7
- C-H: C[C](C)CSCS + hydrogen atom ([H]), 95.5
- C-H: CC(C)[CH]SCS + hydrogen atom ([H]), 94.5
- C-H: CC(C)CS[CH]S + hydrogen atom ([H]), 89.9
- C-C: methyl radical ([CH3]) + C[CH]CSCS, 86.9
- S-H: CC(C)CSC[S] + hydrogen atom ([H]), 86.4
- C-C: isopropyl radical (C[CH]C) + [CH2]SCS, 81.8
- C-S: [CH2]C(C)C + [S]CS, 74.9
- C-S: CC(C)C[S] + [CH2]S, 67.3
- C-S: [CH2]SCC(C)C + sulfanyl radical ([SH]), 67.0